Deprotonation enthalpies, calculated (isolated molecules, 298.15 K, machine-learned potential, ±0.019 eV)

**NC(O)(S)CC(F)(F)F**

ion formed,atom,deprotonation enthalpy (eV)
NC(O)([S-])CC(F)(F)F,S,14.471

**NC(O)(S)CC=O**

ion formed,atom,deprotonation enthalpy (eV)
NC(O)([S-])CC=O,S,14.513
NC(O)(S)[CH-]C=O,C,14.848

**NC(O)(S)CF**

ion formed,atom,deprotonation enthalpy (eV)
NC(O)([S-])CF,S,14.602